**Electron affinities of radicals (computed, isolated molecules, 298.15 K, ±1.8 kJ/mol)**

radical: anion | electron affinity (kJ/mol)
[O]B(O)PCCF: [O-]B(O)PCCF | 301